# Proton affinities, calculated (isolated molecules, 298.15 K, machine-learned potential, ±2 kJ/mol)

## N#Cc1ccc(C=CC(O)CN)cc1

{"ion_formed": "N#Cc1ccc(C=CC(O)C[NH3+])cc1", "atom": "N", "proton_affinity_kj_per_mol": 917.5}
{"ion_formed": "[NH+]#Cc1ccc(C=CC(O)CN)cc1", "atom": "N", "proton_affinity_kj_per_mol": 838.5}

## N#Cc1ccc(C=CC(O)O)cc1

{"ion_formed": "[NH+]#Cc1ccc(C=CC(O)O)cc1", "atom": "N", "proton_affinity_kj_per_mol": 825.2}

## N#Cc1ccc(C=CC(O)[N+](=O)[O-])cc1

{"ion_formed": "[NH+]#Cc1ccc(C=CC(O)[N+](=O)[O-])cc1", "atom": "N", "proton_affinity_kj_per_mol": 813.3}

## NC(=O)C=CC(O)F

{"ion_formed": "NC(=[OH+])C=CC(O)F", "atom": "O", "proton_affinity_kj_per_mol": 890.3}

## NC(O)C=CC(F)(F)F

{"ion_formed": "[NH3+]C(O)C=CC(F)(F)F", "atom": "N", "proton_affinity_kj_per_mol": 871.7}

## NC=CC(O)c1cccs1

{"ion_formed": "[NH3+]C=CC(O)c1cccs1", "atom": "N", "proton_affinity_kj_per_mol": 923.8}